## Calculated bonds broken and formed (isolated molecules, 298.15 K, bond dissociation enthalpies in kJ/mol, ±2 kJ/mol)

CC(C)CN=CS(C)=O + C → CC(C)C + CN=CS(C)=O; broken C-C in CC(C)CN=CS(C)=O 319, C-H in C 438; formed C-C in CC(C)C 369, C-H in CN=CS(C)=O 368; ΔH 757 - 737 = 20 kJ/mol